Calculated reaction enthalpies from bond strengths (isolated molecules, 298.15 K, bond dissociation enthalpies in kcal/mol, ±0.5 kcal/mol)

CSCOC(C)=N + C -> CC + CC(=N)OCS
Broken: C-S in CSCOC(C)=N 72.6, C-H in C 104.7
Formed: C-C in CC 90.0, S-H in CC(=N)OCS 87.7
ΔH = 177.3 - 177.7 = -0.4 kcal/mol